# Calculated proton affinity by substituent (gas phase, 298.15 K, ±0.5 kcal/mol)

{"substituent": "mercapto", "molecule": "C=Cc1ccncc1S", "product": "C=Cc1cc[nH+]cc1S", "proton_affinity_kcal_per_mol": 224.7}
{"substituent": "nitro", "molecule": "C=Cc1ccncc1[N+](=O)[O-]", "product": "C=Cc1cc[nH+]cc1[N+](=O)[O-]", "proton_affinity_kcal_per_mol": 213.6}
{"substituent": "methyl", "molecule": "C=Cc1ccncc1C", "product": "C=Cc1cc[nH+]cc1C", "proton_affinity_kcal_per_mol": 229.2}
{"substituent": "carbamoyl", "molecule": "C=Cc1ccncc1C(N)=O", "product": "C=Cc1cc[nH+]cc1C(N)=O", "proton_affinity_kcal_per_mol": 224.1}
{"substituent": "ethyl", "molecule": "C=Cc1ccncc1CC", "product": "C=Cc1cc[nH+]cc1CC", "proton_affinity_kcal_per_mol": 229.9}
{"substituent": "acetyl", "molecule": "C=Cc1ccncc1C(C)=O", "product": "C=Cc1cc[nH+]cc1C(C)=O", "proton_affinity_kcal_per_mol": 222.4}
{"substituent": "cyano", "molecule": "C=Cc1ccncc1C#N", "product": "C=Cc1cc[nH+]cc1C#N", "proton_affinity_kcal_per_mol": 214.6}
{"substituent": "methylsulfonyl", "molecule": "C=Cc1ccncc1S(C)(=O)=O", "product": "C=Cc1cc[nH+]cc1S(C)(=O)=O", "proton_affinity_kcal_per_mol": 219.3}
{"substituent": "vinyl", "molecule": "C=Cc1ccncc1C=C", "product": "C=Cc1cc[nH+]cc1C=C", "proton_affinity_kcal_per_mol": 228.3}
{"substituent": "amino", "molecule": "C=Cc1ccncc1N", "product": "C=Cc1cc[nH+]cc1N", "proton_affinity_kcal_per_mol": 230.7}
{"substituent": "ethynyl", "molecule": "C#Cc1cnccc1C=C", "product": "C#Cc1c[nH+]ccc1C=C", "proton_affinity_kcal_per_mol": 224.6}
{"substituent": "methylthio", "molecule": "C=Cc1ccncc1SC", "product": "C=Cc1cc[nH+]cc1SC", "proton_affinity_kcal_per_mol": 226.3}
{"substituent": "tert-butyl", "molecule": "C=Cc1ccncc1C(C)(C)C", "product": "C=Cc1cc[nH+]cc1C(C)(C)C", "proton_affinity_kcal_per_mol": 231.4}
{"substituent": "acetamido", "molecule": "C=Cc1ccncc1NC(C)=O", "product": "C=Cc1cc[nH+]cc1NC(C)=O", "proton_affinity_kcal_per_mol": 231.8}
{"substituent": "bromo", "molecule": "C=Cc1ccncc1Br", "product": "C=Cc1cc[nH+]cc1Br", "proton_affinity_kcal_per_mol": 221.6}
{"substituent": "aminomethyl", "molecule": "C=Cc1ccncc1CN", "product": "C=Cc1cc[nH+]cc1CN", "proton_affinity_kcal_per_mol": 231.4}
{"substituent": "benzyl", "molecule": "C=Cc1ccncc1Cc1ccccc1", "product": "C=Cc1cc[nH+]cc1Cc1ccccc1", "proton_affinity_kcal_per_mol": 231.3}
{"substituent": "methoxycarbonyl", "molecule": "C=Cc1ccncc1C(=O)OC", "product": "C=Cc1cc[nH+]cc1C(=O)OC", "proton_affinity_kcal_per_mol": 224.6}
{"substituent": "hydroxymethyl", "molecule": "C=Cc1ccncc1CO", "product": "C=Cc1cc[nH+]cc1CO", "proton_affinity_kcal_per_mol": 229.9}
{"substituent": "phenyl", "molecule": "C=Cc1ccncc1-c1ccccc1", "product": "C=Cc1cc[nH+]cc1-c1ccccc1", "proton_affinity_kcal_per_mol": 229.8}
{"substituent": "methoxy", "molecule": "C=Cc1ccncc1OC", "product": "C=Cc1cc[nH+]cc1OC", "proton_affinity_kcal_per_mol": 229.1}
{"substituent": "dimethylamino", "molecule": "C=Cc1ccncc1N(C)C", "product": "C=Cc1cc[nH+]cc1N(C)C", "proton_affinity_kcal_per_mol": 232.0}
{"substituent": "isopropyl", "molecule": "C=Cc1ccncc1C(C)C", "product": "C=Cc1cc[nH+]cc1C(C)C", "proton_affinity_kcal_per_mol": 231.3}
{"substituent": "carboxy", "molecule": "C=Cc1ccncc1C(=O)O", "product": "C=Cc1cc[nH+]cc1C(=O)O", "proton_affinity_kcal_per_mol": 222.1}
{"substituent": "cyclopropyl", "molecule": "C=Cc1ccncc1C1CC1", "product": "C=Cc1cc[nH+]cc1C1CC1", "proton_affinity_kcal_per_mol": 230.5}
{"substituent": "formyl", "molecule": "C=Cc1ccncc1C=O", "product": "C=Cc1cc[nH+]cc1C=O", "proton_affinity_kcal_per_mol": 220.1}
{"substituent": "H", "molecule": "C=Cc1ccncc1", "product": "C=Cc1cc[nH+]cc1", "proton_affinity_kcal_per_mol": 226.5}
{"substituent": "acetoxy", "molecule": "C=Cc1ccncc1OC(C)=O", "product": "C=Cc1cc[nH+]cc1OC(C)=O", "proton_affinity_kcal_per_mol": 226.8}
{"substituent": "fluoro", "molecule": "C=Cc1ccncc1F", "product": "C=Cc1cc[nH+]cc1F", "proton_affinity_kcal_per_mol": 220.6}
{"substituent": "trifluoromethyl", "molecule": "C=Cc1ccncc1C(F)(F)F", "product": "C=Cc1cc[nH+]cc1C(F)(F)F", "proton_affinity_kcal_per_mol": 218.5}
{"substituent": "hydroxy", "molecule": "C=Cc1ccncc1O", "product": "C=Cc1cc[nH+]cc1O", "proton_affinity_kcal_per_mol": 225.6}